Conformers (calculated, gas phase, atoms numbered as in the SMILES, hydrogens last, from a machine-learned potential, ±0.004 eV):

N#C[C@@H]1[C@@H](NC(=O)C2COC2)[C@H](C(N)=O)[C@H]1SCc1nn[nH]n1

{"conformer": "1", "shape": "C3-C4-N5-C6 -171°; C4-N5-C6-O7 7°; N5-C6-C8-C9 -36°; C4-C12-C13-N14 41°; C12-C13-N14-H33 -179°; hydrogen bond N5-H···N23 2.24 Å; hydrogen bond N14-H···O7 1.97 Å; hydrogen bond N22-H···O10 2.00 Å", "delta_e_ev": 0.000}
{"conformer": "2", "shape": "C3-C4-N5-C6 -172°; C4-N5-C6-O7 5°; N5-C6-C8-C9 135°; C4-C12-C13-N14 48°; C12-C13-N14-H33 -178°; hydrogen bond N5-H···N20 2.22 Å; hydrogen bond N14-H···O7 1.93 Å", "delta_e_ev": 0.139}
{"conformer": "3", "shape": "C3-C4-N5-C6 -165°; C4-N5-C6-O7 -2°; N5-C6-C8-C9 127°; C4-C12-C13-N14 25°; C12-C13-N14-H33 2°; hydrogen bond N14-H···O7 1.90 Å", "delta_e_ev": 0.170}
{"conformer": "4", "shape": "C3-C4-N5-C6 174°; C4-N5-C6-O7 -1°; N5-C6-C8-C9 124°; C4-C12-C13-N14 61°; C12-C13-N14-H33 -9°; hydrogen bond N14-H···O7 1.89 Å", "delta_e_ev": 0.180}
{"conformer": "5", "shape": "C3-C4-N5-C6 -166°; C4-N5-C6-O7 -3°; N5-C6-C8-C9 126°; C4-C12-C13-N14 26°; C12-C13-N14-H33 3°; hydrogen bond N14-H···O7 1.89 Å", "delta_e_ev": 0.229}

N#C[C@@H]1[C@H](NC(=O)C2COC2)[C@@H](C(N)=O)[C@@H]1SCc1nn[nH]n1

{"conformer": "1", "shape": "C3-C4-N5-C6 -172°; C4-N5-C6-O7 1°; N5-C6-C8-C9 125°; C4-C12-C13-N14 -67°; C12-C13-N14-H33 8°; hydrogen bond N14-H···O7 1.95 Å", "delta_e_ev": 0.000}
{"conformer": "2", "shape": "C3-C4-N5-C6 -166°; C4-N5-C6-O7 0°; N5-C6-C8-C9 50°; C4-C12-C13-N14 -74°; C12-C13-N14-H33 7°; hydrogen bond N14-H···O7 2.03 Å", "delta_e_ev": 0.085}
{"conformer": "3", "shape": "C3-C4-N5-C6 -170°; C4-N5-C6-O7 -1°; N5-C6-C8-C9 145°; C4-C12-C13-N14 -69°; C12-C13-N14-H33 176°; hydrogen bond N14-H···O7 1.99 Å", "delta_e_ev": 0.113}
{"conformer": "4", "shape": "C3-C4-N5-C6 -168°; C4-N5-C6-O7 -2°; N5-C6-C8-C9 47°; C4-C12-C13-N14 -73°; C12-C13-N14-H33 174°; hydrogen bond N14-H···O7 2.08 Å", "delta_e_ev": 0.121}
{"conformer": "5", "shape": "C3-C4-N5-C6 71°; C4-N5-C6-O7 7°; N5-C6-C8-C9 54°; C4-C12-C13-N14 163°; C12-C13-N14-H33 -177°; hydrogen bond N5-H···O10 2.25 Å", "delta_e_ev": 0.132}